# Computed conformers (gas phase, atoms numbered as in the SMILES, hydrogens last, machine-learned potential, ±0.1 kcal/mol)

## C=C(C)[C@@H]1O[C@H]1S

{"conformer": "1", "shape": "C1-C2-C4-O5 -1°; O5-C6-S7-H15 50°", "energy_above_the_lowest_kcal_per_mol": 0.00}
{"conformer": "2", "shape": "C1-C2-C4-O5 0°; O5-C6-S7-H15 174°", "energy_above_the_lowest_kcal_per_mol": 1.02}
{"conformer": "3", "shape": "C1-C2-C4-O5 114°; O5-C6-S7-H15 52°", "energy_above_the_lowest_kcal_per_mol": 1.49}
{"conformer": "4", "shape": "C1-C2-C4-O5 115°; O5-C6-S7-H15 -159°", "energy_above_the_lowest_kcal_per_mol": 2.79}

## C=Cc1cnccc1CO

{"conformer": "1", "shape": "C1-C2-C3-C4 32°; C7-C8-C9-O10 112°; C8-C9-O10-H19 -55°", "energy_above_the_lowest_kcal_per_mol": 0.00}
{"conformer": "2", "shape": "C1-C2-C3-C4 -35°; C7-C8-C9-O10 1°; C8-C9-O10-H19 177°", "energy_above_the_lowest_kcal_per_mol": 0.51}
{"conformer": "3", "shape": "C1-C2-C3-C4 36°; C7-C8-C9-O10 7°; C8-C9-O10-H19 69°", "energy_above_the_lowest_kcal_per_mol": 0.57}
{"conformer": "4", "shape": "C1-C2-C3-C4 34°; C7-C8-C9-O10 110°; C8-C9-O10-H19 179°", "energy_above_the_lowest_kcal_per_mol": 1.12}

## CO[C@@H]1C[C@@](/C=C/CN(CO)c2c[nH]nn2)(C(F)F)CC[C@@H]2C[C@H]21

{"conformer": "1", "shape": "C1-O2-C3-C4 -74°; C4-C5-C6-C7 -115°; C6-C7-C8-N9 128°; C7-C8-N9-C10 148°; C8-N9-C10-O11 70°; hydrogen bond O11-H···N16 2.24 Å", "energy_above_the_lowest_kcal_per_mol": 0.00}
{"conformer": "2", "shape": "C1-O2-C3-C4 -175°; C4-C5-C6-C7 -17°; C6-C7-C8-N9 126°; C7-C8-N9-C10 143°; C8-N9-C10-O11 72°; hydrogen bond O11-H···N16 2.28 Å", "energy_above_the_lowest_kcal_per_mol": 0.10}
{"conformer": "3", "shape": "C1-O2-C3-C4 -176°; C4-C5-C6-C7 124°; C6-C7-C8-N9 124°; C7-C8-N9-C10 165°; C8-N9-C10-O11 63°; hydrogen bond O11-H···N16 2.16 Å", "energy_above_the_lowest_kcal_per_mol": 0.20}
{"conformer": "4", "shape": "C1-O2-C3-C4 -176°; C4-C5-C6-C7 -9°; C6-C7-C8-N9 -133°; C7-C8-N9-C10 -151°; C8-N9-C10-O11 147°; hydrogen bond O11-H···N16 2.11 Å", "energy_above_the_lowest_kcal_per_mol": 0.58}
{"conformer": "5", "shape": "C1-O2-C3-C4 -176°; C4-C5-C6-C7 112°; C6-C7-C8-N9 129°; C7-C8-N9-C10 148°; C8-N9-C10-O11 70°; hydrogen bond O11-H···N16 2.24 Å", "energy_above_the_lowest_kcal_per_mol": 0.69}

## CO[C@@H]1C[C@@](/C=C/CN(CO)c2c[nH]nn2)(C(F)F)CC[C@H]2C[C@H]21

{"conformer": "1", "shape": "C1-O2-C3-C4 62°; C4-C5-C6-C7 3°; C6-C7-C8-N9 -8°; C7-C8-N9-C10 142°; C8-N9-C10-O11 69°; hydrogen bond O11-H···N16 2.26 Å", "energy_above_the_lowest_kcal_per_mol": 0.00}
{"conformer": "2", "shape": "C1-O2-C3-C4 -174°; C4-C5-C6-C7 -124°; C6-C7-C8-N9 114°; C7-C8-N9-C10 -65°; C8-N9-C10-O11 -150°", "energy_above_the_lowest_kcal_per_mol": 0.10}
{"conformer": "3", "shape": "C1-O2-C3-C4 -83°; C4-C5-C6-C7 5°; C6-C7-C8-N9 123°; C7-C8-N9-C10 163°; C8-N9-C10-O11 61°; hydrogen bond O11-H···N16 2.14 Å", "energy_above_the_lowest_kcal_per_mol": 0.47}
{"conformer": "4", "shape": "C1-O2-C3-C4 -174°; C4-C5-C6-C7 125°; C6-C7-C8-N9 124°; C7-C8-N9-C10 -66°; C8-N9-C10-O11 147°", "energy_above_the_lowest_kcal_per_mol": 2.38}
{"conformer": "5", "shape": "C1-O2-C3-C4 -79°; C4-C5-C6-C7 5°; C6-C7-C8-N9 -18°; C7-C8-N9-C10 -75°; C8-N9-C10-O11 134°", "energy_above_the_lowest_kcal_per_mol": 3.35}

## CO[C@@H]1C[C@@](/C=C\CN(CO)c2c[nH]nn2)(C(F)F)CC[C@H]2C[C@H]21

{"conformer": "1", "shape": "C1-O2-C3-C4 -80°; C4-C5-C6-C7 85°; C6-C7-C8-N9 -59°; C7-C8-N9-C10 163°; C8-N9-C10-O11 66°; hydrogen bond O11-H···N16 2.21 Å", "energy_above_the_lowest_kcal_per_mol": 0.00}
{"conformer": "2", "shape": "C1-O2-C3-C4 -81°; C4-C5-C6-C7 34°; C6-C7-C8-N9 57°; C7-C8-N9-C10 -153°; C8-N9-C10-O11 146°; hydrogen bond O11-H···N16 2.11 Å", "energy_above_the_lowest_kcal_per_mol": 0.20}
{"conformer": "3", "shape": "C1-O2-C3-C4 -81°; C4-C5-C6-C7 -162°; C6-C7-C8-N9 90°; C7-C8-N9-C10 53°; C8-N9-C10-O11 69°", "energy_above_the_lowest_kcal_per_mol": 0.56}
{"conformer": "4", "shape": "C1-O2-C3-C4 -82°; C4-C5-C6-C7 -136°; C6-C7-C8-N9 -68°; C7-C8-N9-C10 -60°; C8-N9-C10-O11 150°", "energy_above_the_lowest_kcal_per_mol": 0.92}
{"conformer": "5", "shape": "C1-O2-C3-C4 -81°; C4-C5-C6-C7 44°; C6-C7-C8-N9 -138°; C7-C8-N9-C10 70°; C8-N9-C10-O11 144°; hydrogen bond O11-H···N16 2.17 Å", "energy_above_the_lowest_kcal_per_mol": 2.76}

## CO[C@@H]1C[C@](/C=C/CN(CO)c2c[nH]nn2)(C(F)F)CC[C@@H]2C[C@H]21

{"conformer": "1", "shape": "C1-O2-C3-C4 80°; C4-C5-C6-C7 146°; C6-C7-C8-N9 105°; C7-C8-N9-C10 75°; C8-N9-C10-O11 -75°; hydrogen bond O11-H···N16 2.23 Å", "energy_above_the_lowest_kcal_per_mol": 0.00}
{"conformer": "2", "shape": "C1-O2-C3-C4 -72°; C4-C5-C6-C7 175°; C6-C7-C8-N9 26°; C7-C8-N9-C10 -93°; C8-N9-C10-O11 94°; hydrogen bond O11-H···N16 2.19 Å", "energy_above_the_lowest_kcal_per_mol": 1.89}
{"conformer": "3", "shape": "C1-O2-C3-C4 -177°; C4-C5-C6-C7 171°; C6-C7-C8-N9 12°; C7-C8-N9-C10 83°; C8-N9-C10-O11 70°", "energy_above_the_lowest_kcal_per_mol": 5.27}
{"conformer": "4", "shape": "C1-O2-C3-C4 -176°; C4-C5-C6-C7 -48°; C6-C7-C8-N9 3°; C7-C8-N9-C10 -137°; C8-N9-C10-O11 -71°; hydrogen bond O11-H···N16 2.27 Å", "energy_above_the_lowest_kcal_per_mol": 6.12}
{"conformer": "5", "shape": "C1-O2-C3-C4 80°; C4-C5-C6-C7 175°; C6-C7-C8-N9 8°; C7-C8-N9-C10 119°; C8-N9-C10-O11 69°", "energy_above_the_lowest_kcal_per_mol": 7.91}